Computed positions (Å), molecules relaxed and distorted. Atoms in the order of the SMILES, hydrogens last

## COc1ccc(CC[C@H](N)Br)cc1

0.678 eV higher:
27
positions
C -0.022 -1.581 -4.225
O -0.967 -1.630 -3.177
C -0.518 -1.326 -1.929
C -1.472 -1.361 -0.912
C -1.108 -1.065 0.392
C 0.209 -0.732 0.719
C 0.592 -0.368 2.129
C 0.821 1.133 2.307
C -0.346 2.003 1.898
N -0.030 3.373 1.950
Br -1.934 1.531 3.084
C 1.270 -0.674 -0.282
C 0.800 -0.996 -1.626
H 0.784 -2.300 -4.067
H 0.401 -0.581 -4.330
H -0.563 -1.840 -5.129
H -2.490 -1.621 -1.165
H -1.859 -1.088 1.171
H 1.511 -0.885 2.406
H -0.185 -0.702 2.817
H 1.085 1.353 3.343
H 1.659 1.448 1.679
H -0.732 1.738 0.919
H 0.278 3.662 2.868
H -0.799 3.959 1.661
H 2.176 -0.453 -0.084
H 1.559 -0.966 -2.392

Relaxed:
27
positions
C -0.022 -1.581 -4.225
O -0.967 -1.630 -3.177
C -0.518 -1.326 -1.929
C -1.472 -1.361 -0.912
C -1.108 -1.065 0.392
C 0.209 -0.732 0.719
C 0.592 -0.368 2.129
C 0.821 1.133 2.307
C -0.346 2.003 1.898
N -0.030 3.373 1.950
Br -1.934 1.531 3.084
C 1.147 -0.704 -0.308
C 0.800 -0.996 -1.626
H 0.784 -2.300 -4.067
H 0.401 -0.581 -4.330
H -0.563 -1.840 -5.129
H -2.490 -1.621 -1.165
H -1.859 -1.088 1.171
H 1.511 -0.885 2.406
H -0.185 -0.702 2.817
H 1.085 1.353 3.343
H 1.659 1.448 1.679
H -0.732 1.738 0.919
H 0.278 3.662 2.868
H -0.799 3.959 1.661
H 2.176 -0.453 -0.084
H 1.559 -0.966 -2.392

## N#C/C=N\OC(=O)Cc1ccc([N+](=O)[O-])cc1

7.946 eV higher:
24
positions
N 3.520 1.158 1.921
C 3.574 0.162 1.254
C 3.659 -1.225 0.501
N 3.083 -1.755 -0.615
O 2.206 -0.437 -0.894
C 1.507 -0.820 -1.918
O 1.461 -2.030 -2.414
C 0.414 0.187 -2.187
C -0.452 0.299 -0.992
C -1.797 -0.312 -1.062
C -2.587 -0.186 0.062
C -2.409 0.444 1.203
N -3.154 0.427 2.201
O -2.818 1.113 3.236
O -4.388 -0.021 2.286
C -1.149 0.901 1.214
C -0.106 1.123 0.062
H 4.418 -1.840 0.772
H -0.169 -0.086 -3.074
H 0.902 1.067 -2.163
H -1.881 -0.933 -1.916
H -3.513 -0.837 0.095
H -0.840 1.671 2.189
H 0.665 1.411 0.318

Relaxed:
24
positions
N 3.498 1.091 1.711
C 3.651 0.091 1.149
C 3.839 -1.159 0.467
N 3.157 -1.528 -0.551
O 2.250 -0.531 -0.889
C 1.374 -0.908 -1.894
O 1.392 -1.958 -2.448
C 0.408 0.232 -2.107
C -0.562 0.325 -0.954
C -1.778 -0.356 -1.012
C -2.670 -0.305 0.049
C -2.322 0.435 1.167
N -3.260 0.496 2.295
O -2.927 1.149 3.273
O -4.316 -0.108 2.185
C -1.120 1.120 1.259
C -0.240 1.059 0.188
H 4.590 -1.849 0.820
H -0.114 0.038 -3.039
H 0.974 1.158 -2.196
H -2.027 -0.932 -1.893
H -3.616 -0.821 0.022
H -0.888 1.681 2.150
H 0.706 1.579 0.248

## CC(=O)O[C@@H]1C=C[C@@H](Br)C=C1

Relaxed:
20
positions
C 2.148 2.206 1.787
C 1.030 1.208 1.744
O 0.216 1.028 2.612
O 1.042 0.529 0.579
C -0.005 -0.464 0.419
C 0.505 -1.443 -0.581
C -0.165 -1.778 -1.683
C -1.482 -1.187 -2.026
Br -2.831 -2.645 -2.056
C -1.951 -0.135 -1.090
C -1.281 0.197 0.013
H 1.982 2.962 1.022
H 2.179 2.670 2.765
H 3.093 1.716 1.566
H -0.139 -0.943 1.391
H 1.469 -1.888 -0.371
H 0.238 -2.508 -2.371
H -1.508 -0.844 -3.057
H -2.882 0.357 -1.337
H -1.656 0.966 0.675

1.950 eV higher:
20
positions
C 2.190 2.226 1.859
C 0.968 1.244 1.796
O 0.216 0.955 2.553
O 1.043 0.553 0.543
C -0.075 -0.466 0.413
C 0.521 -1.422 -0.556
C -0.194 -1.784 -1.709
C -1.491 -1.205 -2.000
Br -2.830 -2.619 -2.056
C -1.885 -0.224 -1.067
C -1.299 0.207 -0.011
H 1.999 2.983 0.975
H 2.134 2.657 2.770
H 3.112 1.667 1.659
H -0.014 -0.907 1.378
H 1.432 -1.865 -0.337
H 0.246 -2.606 -2.446
H -1.553 -0.871 -3.046
H -2.870 0.388 -1.324
H -1.633 0.973 0.687

## CO/C(C[Si](C)(C)C)=N/C[N+](=O)[O-]

Relaxed:
29
positions
C -3.018 0.763 -1.303
O -1.773 1.153 -0.720
C -1.247 0.305 0.173
C 0.062 0.807 0.673
Si 1.513 0.371 -0.468
C 1.178 1.042 -2.173
C 1.714 -1.485 -0.546
C 3.039 1.152 0.265
N -1.863 -0.784 0.435
C -1.304 -1.655 1.404
N -1.719 -1.277 2.821
O -1.702 -2.185 3.638
O -1.988 -0.114 3.056
H -3.278 1.569 -1.981
H -2.910 -0.176 -1.840
H -3.775 0.642 -0.533
H 0.006 1.895 0.726
H 0.261 0.443 1.680
H 2.025 0.853 -2.833
H 1.005 2.118 -2.145
H 0.295 0.578 -2.613
H 1.969 -1.908 0.428
H 2.516 -1.747 -1.237
H 0.802 -1.970 -0.900
H 3.917 0.933 -0.344
H 2.937 2.237 0.323
H 3.230 0.779 1.272
H -1.675 -2.666 1.284
H -0.215 -1.676 1.458

11.722 eV higher:
29
positions
C -3.004 0.761 -1.201
O -1.745 1.197 -0.579
C -1.064 0.359 -0.008
C 0.112 0.858 0.652
Si 1.630 0.399 -0.556
C 1.158 1.144 -2.120
C 1.930 -1.437 -0.334
C 3.016 1.052 0.114
N -2.034 -0.747 0.391
C -1.068 -1.843 1.441
N -1.778 -1.209 2.677
O -1.487 -2.320 3.464
O -1.855 -0.053 3.011
H -3.298 1.613 -1.880
H -2.807 -0.129 -1.858
H -3.649 0.700 -0.714
H 0.110 1.905 0.791
H 0.247 0.490 1.730
H 2.052 1.006 -2.770
H 1.007 2.156 -2.273
H 0.272 0.665 -2.727
H 1.821 -1.872 0.499
H 2.444 -1.781 -1.218
H 0.791 -2.088 -0.880
H 4.049 1.049 -0.215
H 2.953 2.240 0.368
H 3.105 0.819 1.225
H -1.693 -2.727 1.204
H -0.142 -1.610 1.581